## Conformers, calculated (isolated molecules, atoms numbered as in the SMILES, hydrogens last, machine-learned potential, ±0.4 kJ/mol)

### CC(=O)N[C@@H](CC=O)COC(F)(F)F

| conformer | shape | relative energy (kJ/mol) |
| --- | --- | --- |
| 1 | C1-C2-N4-C5 173°; C2-N4-C5-C6 145°; N4-C5-C6-C7 57°; C5-C6-C7-O8 -9°; N4-C5-C9-O10 179°; hydrogen bond N4-H···O8 2.21 Å | 0.00 |
| 2 | C1-C2-N4-C5 -175°; C2-N4-C5-C6 75°; N4-C5-C6-C7 -169°; C5-C6-C7-O8 -1°; N4-C5-C9-O10 -59° | 0.64 |
| 3 | C1-C2-N4-C5 -170°; C2-N4-C5-C6 88°; N4-C5-C6-C7 -56°; C5-C6-C7-O8 106°; N4-C5-C9-O10 -60° | 5.12 |
| 4 | C1-C2-N4-C5 -170°; C2-N4-C5-C6 -61°; N4-C5-C6-C7 -159°; C5-C6-C7-O8 0°; N4-C5-C9-O10 61° | 5.48 |
| 5 | C1-C2-N4-C5 -171°; C2-N4-C5-C6 159°; N4-C5-C6-C7 -60°; C5-C6-C7-O8 91°; N4-C5-C9-O10 178° | 7.43 |

### N[C@@H]1CCC[C@@H](NS(=O)(=O)c2cnnnc2)C1

| conformer | shape | relative energy (kJ/mol) |
| --- | --- | --- |
| 1 | H18-N1-C2-C3 -178°; C5-C6-N7-S8 -149°; C6-N7-S8-O9 -161°; N7-S8-C11-C12 -101°; N1 on C2 axial; N7 on C6 equatorial | 0.00 |
| 2 | H18-N1-C2-C3 178°; C5-C6-N7-S8 -170°; C6-N7-S8-O9 152°; N7-S8-C11-C12 123°; N1 on C2 axial; N7 on C6 equatorial | 3.56 |
| 3 | H18-N1-C2-C3 -60°; C5-C6-N7-S8 -71°; C6-N7-S8-O9 -15°; N7-S8-C11-C12 68°; N1 on C2 equatorial; N7 on C6 axial | 3.66 |
| 4 | H18-N1-C2-C3 -177°; C5-C6-N7-S8 -170°; C6-N7-S8-O9 -56°; N7-S8-C11-C12 91°; N1 on C2 equatorial; N7 on C6 axial | 5.10 |
| 5 | H18-N1-C2-C3 -180°; C5-C6-N7-S8 -150°; C6-N7-S8-O9 -25°; N7-S8-C11-C12 -102°; N1 on C2 equatorial; N7 on C6 axial | 5.32 |

### N[C@@H]1CCC[C@H](NS(=O)(=O)c2cnnnc2)C1

| conformer | shape | relative energy (kJ/mol) |
| --- | --- | --- |
| 1 | H18-N1-C2-C3 -56°; C5-C6-N7-S8 145°; C6-N7-S8-O9 158°; N7-S8-C11-C12 -72°; N1 on C2 axial; N7 on C6 axial; hydrogen bond N7-H···N1 2.03 Å | 0.00 |
| 2 | H18-N1-C2-C3 -62°; C5-C6-N7-S8 159°; C6-N7-S8-O9 110°; N7-S8-C11-C12 71°; N1 on C2 axial; N7 on C6 axial; hydrogen bond N7-H···N1 2.00 Å | 2.56 |
| 3 | H18-N1-C2-C3 -62°; C5-C6-N7-S8 161°; C6-N7-S8-O9 105°; N7-S8-C11-C12 -118°; N1 on C2 axial; N7 on C6 axial; hydrogen bond N7-H···N1 2.01 Å | 2.69 |
| 4 | H18-N1-C2-C3 -61°; C5-C6-N7-S8 149°; C6-N7-S8-O9 158°; N7-S8-C11-C12 -77°; N1 on C2 equatorial; N7 on C6 equatorial | 11.28 |
| 5 | H18-N1-C2-C3 -177°; C5-C6-N7-S8 87°; C6-N7-S8-O9 -159°; N7-S8-C11-C12 76°; N1 on C2 equatorial; N7 on C6 equatorial | 11.29 |